# Computed geometry (gas phase, Å, at the energy minimum)

## C1C[C@@H]2CC[C@@H]3CCNC[C@@H]3[C@@H]2C1, C12H21N

Rotational constants (GHz): 1.619, 0.586, 0.495

34
C12H21N
H 1.6116 -3.9680 -0.2815
C 0.3158 -0.5038 0.8648
H 0.8639 2.3719 -0.1989
C -0.0597 1.7971 -0.3025
N 0.0429 -2.8907 0.5600
H 0.8247 -2.8743 -1.4196
C 1.5535 -0.5118 -0.0422
H 0.1358 1.5680 -2.4376
C -0.6506 -1.6098 0.4468
H 2.2725 0.1853 0.3988
H -2.3451 0.4347 0.5938
H 1.0611 -0.8746 -2.1293
C -1.2779 2.7473 -0.3417
H -0.8764 0.3742 -1.6628
H -1.9263 2.4666 -1.1755
H 2.1390 0.4690 -1.8608
H -2.0034 0.7565 2.2941
H 2.6003 -2.1199 0.9362
C 1.1579 -2.9817 -0.3763
H -1.5094 -1.6291 1.1173
C 1.2451 -0.0233 -1.4722
C 2.1838 -1.9061 -0.0499
H -1.0289 -1.4354 -0.5713
H -1.5870 3.1402 1.7689
H 3.0024 -1.9452 -0.7727
H -3.0820 2.7702 0.9136
C 0.0545 0.9365 -1.5505
H 0.2728 1.4142 1.7785
H -0.9921 3.7870 -0.4950
C -0.2623 0.9193 0.9620
C -1.7543 1.0531 1.2750
H 0.6486 -0.7975 1.8648
H -0.6077 -3.6447 0.3865
C -2.0231 2.5248 0.9789

## C1C[C@@H]2CC[C@@H]3CCNC[C@@H]3[C@H]2C1, C12H21N

Rotational constants (GHz): 1.416, 0.616, 0.479

34
C12H21N
H 3.6021 1.9984 -0.0996
N -1.1811 -2.5185 -1.4466
C 2.3397 0.2486 -0.4544
C 0.0914 -1.8610 -1.1890
C 0.6111 1.6520 0.4017
H 0.7541 -2.0270 -2.0376
H -3.0244 -2.7964 -0.5291
C -1.9381 -1.2348 0.5100
C 0.8832 0.2071 0.0058
H -2.8977 -1.0364 0.9892
H -1.6724 -3.3835 0.4436
H 2.3738 0.5888 -1.4923
H 3.6866 0.8139 1.1843
C -0.1381 -0.3540 -0.9697
C 3.0093 1.2903 0.4774
H -1.0317 -3.4498 -1.8076
C 1.8515 2.0066 1.2140
C -1.5826 -0.1213 -0.4719
H 0.8363 -0.3839 0.9319
H 0.5956 -2.2773 -0.3007
C -0.7477 1.7717 1.0610
H -0.7605 1.1627 1.9709
H 0.6081 2.2555 -0.5167
H -2.2428 -0.2438 -1.3329
H -2.8054 1.3387 0.5254
H -1.8209 1.9881 -0.7700
C -1.9975 -2.5812 -0.2314
H -0.0204 0.1695 -1.9248
H -1.1941 -1.2776 1.3081
H 1.7402 1.6063 2.2247
H -0.9571 2.8002 1.3624
H 2.8300 -0.7236 -0.4155
C -1.8118 1.2916 0.0740
H 2.0113 3.0803 1.3051

## C1C[C@@H]2CC[C@@H]3CCNC[C@H]3[C@@H]2C1, C12H21N

Rotational constants (GHz): 1.331, 0.655, 0.502

34
C12H21N
N 2.6313 0.7750 1.4018
C -1.6275 -0.0412 -1.2027
H -3.6346 -0.1130 -0.3528
H 0.0914 1.1873 -1.7344
H 2.1711 1.4361 -0.5050
C 1.9505 -1.5547 0.8254
H -0.6887 2.8509 0.2377
H -2.3754 -0.6168 0.7534
C 3.0877 -0.5630 1.0417
C -2.4464 1.5463 0.4820
C 0.9554 -1.0295 -0.2024
C -1.2880 2.1476 -0.3388
C -1.1598 -1.4636 -1.4875
C 1.6525 1.2835 0.4477
C 0.4561 0.3599 0.2040
C -2.6150 0.0992 -0.0333
H 1.4291 -1.7174 1.7753
H -0.6391 -1.4782 -2.4492
H -0.7361 -2.1184 0.5328
H 1.3230 2.2644 0.7897
H 3.7710 -0.9144 1.8146
H 3.6671 -0.4715 0.1184
H 1.4845 -0.9177 -1.1603
H 0.1691 -2.9705 -0.7017
H -2.1194 0.3479 -2.0996
H -2.2095 1.5515 1.5455
C -0.4977 0.9374 -0.8458
C -0.2092 -1.9858 -0.4169
H -0.0838 0.2508 1.1555
H -2.0234 -2.1248 -1.5895
H -1.6855 2.6925 -1.1968
H 2.3455 -2.5232 0.5067
H 2.2113 0.7443 2.3235
H -3.3578 2.1293 0.3611

## C1C[C@@H]2CC[C@H]3CCNC[C@@H]3[C@@H]2C1, C12H21N

Rotational constants (GHz): 1.580, 0.581, 0.477

34
C12H21N
C -1.0652 2.6731 1.2574
H 0.1977 -1.2318 -3.2891
H 2.2866 -1.6062 -2.0576
C 1.9545 -0.3277 0.4029
H 2.9383 -0.1563 -0.0402
C -0.4453 -0.8725 -0.0811
H -0.3607 -1.7777 0.5328
C -1.4520 -1.1817 -1.1801
H 1.4909 1.7595 0.5904
H -0.5735 1.7936 -0.6755
H -1.7870 -0.0760 1.3775
H -2.0163 3.1210 1.5404
H 0.3428 2.5566 2.9510
C 1.3330 -1.8078 -1.5640
H 0.5247 -2.9688 -3.1972
H 2.2588 1.0886 2.0146
C -0.8977 0.2631 0.8337
H -1.1764 1.7087 3.2040
C 1.5252 0.8749 1.2345
C -0.4170 1.9491 2.4584
C 0.9361 -0.6229 -0.6902
H -0.4316 3.4840 0.9007
H 0.8706 0.2599 -1.3402
C 0.1564 0.6568 1.8780
H -2.4294 -1.3962 -0.7439
H -2.2584 1.5947 -0.2481
H -1.7099 -2.5994 -2.6184
C -1.2483 1.6000 0.1589
C 0.2615 -2.0932 -2.6042
H 0.2519 -0.1220 2.6397
H -1.5603 -0.2935 -1.8233
H 1.4630 -2.6932 -0.9361
H 2.0455 -1.2077 1.0490
N -1.0088 -2.3490 -1.9346

## C1C[C@@H]2CC[C@@H]3CCS[C@@]23CCN1, C11H19NS

Rotational constants (GHz): 1.038, 0.693, 0.543

32
C11H19NS
C 0.0492 0.2634 -0.3275
H -1.5594 -0.6630 2.2639
C 1.0359 -0.6487 0.4231
H 2.5330 1.3988 -2.3290
H -1.6839 -1.7970 -2.3502
H -0.0346 1.9366 1.9931
H -2.4235 0.8456 2.0483
C -1.3561 0.2235 0.2981
H 0.7389 -0.2472 -3.6544
H 2.4762 -0.7231 1.9906
H 0.5246 -1.5700 0.7159
H -0.6985 1.3655 3.5199
H -0.4134 -2.3448 -1.2644
H 2.1604 0.9009 1.3723
C -1.0756 -1.5095 -1.4943
C -0.3431 1.0360 2.5435
H 1.0665 2.0199 -3.0892
S 0.7904 1.8885 -0.7039
H -1.8849 -1.8900 0.5070
H 1.7070 -0.8329 -2.3093
C -1.9317 -1.1170 -0.2602
C 0.9499 -0.1033 -2.5949
C 1.4480 1.3319 -2.3376
H -2.9820 -0.9983 -0.5244
H 1.2972 0.4403 3.5780
N 0.7676 0.1145 2.7813
H -1.0072 0.5024 -2.1269
C 1.6874 -0.0451 1.6610
C -0.2910 -0.2331 -1.7413
H -1.9042 1.0523 -0.1556
H 1.8436 -0.9298 -0.2552
C -1.4866 0.3325 1.8223

## C1C[C@@H]2CC[C@@H]3CCS[C@]23CCN1, C11H19NS

Rotational constants (GHz): 1.160, 0.646, 0.570

32
C11H19NS
C 0.3260 -0.3540 2.1886
C 1.0494 -1.8780 -1.2257
H 0.5380 -2.8281 -1.3812
H -1.5969 2.3487 0.7767
H -0.1022 1.7553 2.2355
H -1.8493 1.0895 -1.2888
S 0.9413 1.5238 -0.3506
H 1.3663 -0.0360 2.2927
H 1.5120 -2.5963 0.8010
H 0.0023 0.9171 -3.0595
C 0.7597 0.2424 -2.6566
C -0.5619 0.8224 2.5878
H 0.1727 -1.1758 2.8912
C -1.6661 0.5322 -0.3660
H 1.2115 -0.2978 -3.4905
N -1.9336 0.7144 2.0918
H 2.6732 0.4584 -1.6546
H -0.5913 0.8795 3.6765
C 1.7876 1.0512 -1.8848
C 0.1158 -0.9100 0.7815
C -0.2067 0.0768 -0.3555
H -2.2825 -0.3712 -0.3916
H -3.1858 1.5861 0.6829
H -0.7355 -1.5997 0.8102
C 0.1267 -0.7128 -1.6529
H -0.8052 -1.1097 -2.0592
H 2.0971 1.9562 -2.4026
C -2.1215 1.3829 0.8063
C 1.3357 -1.6659 0.2615
H 2.2171 -1.0335 0.3938
H -2.5562 1.1375 2.7640
H 1.9622 -1.9057 -1.8222